Conformers of CNc1[nH]cc2c1[C@H](NO)[C@H]2OC, calculated (isolated molecules, atoms numbered as in the SMILES, hydrogens last, from a machine-learned potential, ±0.4 kJ/mol)

conformer: shape | energy above the lowest (kJ/mol)
- 1: C1-N2-C3-N4 170°; C7-C8-N9-O10 -163°; C8-N9-O10-H22 -125°; C8-C11-O12-C13 -80° | 0.00
- 2: C1-N2-C3-N4 172°; C7-C8-N9-O10 -160°; C8-N9-O10-H22 -122°; C8-C11-O12-C13 169° | 1.77
- 3: C1-N2-C3-N4 -178°; C7-C8-N9-O10 -160°; C8-N9-O10-H22 -122°; C8-C11-O12-C13 169° | 2.43
- 4: C1-N2-C3-N4 160°; C7-C8-N9-O10 70°; C8-N9-O10-H22 124°; C8-C11-O12-C13 170° | 4.19
- 5: C1-N2-C3-N4 180°; C7-C8-N9-O10 -161°; C8-N9-O10-H22 -123°; C8-C11-O12-C13 62° | 5.79